Computed positions (Å), a relaxed molecule. Atoms in the order of the SMILES, hydrogens last

CS[C@H]1CC[C@@H](NC(C)=O)C1:

26
CS[C@H]1CC[C@@H](NC(C)=O)C1
C -1.70 3.01 0.49
S -1.93 1.24 0.35
C -0.64 0.65 1.48
C -0.77 -0.89 1.61
C 0.62 -1.45 1.31
C 1.22 -0.42 0.34
N 0.63 -0.54 -0.99
C 1.06 -1.49 -1.86
C 0.36 -1.50 -3.20
O 1.96 -2.26 -1.59
C 0.79 0.90 0.97
H -1.86 3.34 1.52
H -0.71 3.32 0.16
H -2.45 3.48 -0.15
H -0.81 1.15 2.44
H -1.14 -1.18 2.60
H -1.49 -1.26 0.88
H 1.23 -1.47 2.21
H 0.61 -2.45 0.88
H 2.29 -0.53 0.24
H -0.17 0.03 -1.21
H 1.01 -1.03 -3.93
H -0.59 -0.96 -3.18
H 0.19 -2.53 -3.50
H 0.87 1.74 0.29
H 1.45 1.10 1.82